**Reaction energies, calculated (isolated molecules, 298.15 K, ±0.019 to 0.04 eV)**

reaction: type; heat of reaction (eV)
- N#CCC(O)O = N#CCC(=O)O + [H][H] (hydrogen): loss of hydrogen from the alcohol; 0.261
- N#CCC(O)O + C (methane) = CC#N (acetonitrile) + CC(O)O: exchange of groups with methane; 0.021
- N#CCC(O)O + ClCl (chlorine) = N#CCC(O)(O)Cl + Cl (hydrogen chloride): chlorination of a saturated carbon; -1.401
- N#CCC(O)O + C (methane) = C#N (hydrogen cyanide) + CCC(O)O: exchange of groups with methane; 0.378
- N#CCCC(O)(O)[SiH3] + ClCl (chlorine) = N#CCC(Cl)C(O)(O)[SiH3] + Cl (hydrogen chloride): chlorination of a saturated carbon; -1.213
- N#CCCC(O)(O)[SiH3] + C (methane) = CCCC#N + OC(O)[SiH3]: exchange of groups with methane; 0.336
- N#CCCC(O)(O)[SiH3] + ClCl (chlorine) = N#CC(Cl)CC(O)(O)[SiH3] + Cl (hydrogen chloride): chlorination of a saturated carbon; -1.018
- N#CCCC(O)(O)[SiH3] = N#CCC=C(O)[SiH3] + O (water): loss of water; 0.512
- N#CCCC(O)(O)c1ccc(N)cc1 + O (water) = NC(=O)CCC(O)(O)c1ccc(N)cc1: addition of water to the C≡N bond; -0.858
- N#CCCC(O)(O)c1ccc(N)cc1 + O[N+](=O)[O-] (nitric acid) = N#CCCC(O)(O)c1ccc(N)c([N+](=O)[O-])c1 + O (water): nitration of the aromatic ring with nitric acid; -1.397
- N#CCCC(O)(O)c1ccc(N)cc1 = N#CCC=C(O)c1ccc(N)cc1 + O (water): loss of water; 0.647
- N#CCCC(O)(O)c1ccc(N)cc1 + C (methane) = CC(O)(O)c1ccc(N)cc1 + CCC#N: exchange of groups with methane; 0.142
- N#CCCC(O)O = N#CCC=CO + O (water): loss of water; 0.727
- N#CCCC(O)O + ClCl (chlorine) = N#CCC(Cl)C(O)O + Cl (hydrogen chloride): chlorination of a saturated carbon; -1.236
- N#CCCC(O)O = N#CCCC(=O)O + [H][H] (hydrogen): loss of hydrogen from the alcohol; 0.113
- N#CCCC(O)O + C (methane) = CCCC#N + OCO: exchange of groups with methane; 0.339